# Reaction enthalpies from bond strengths (computed, isolated molecules, 298.15 K, bond dissociation enthalpies in kJ/mol, ±3 kJ/mol)

O=Cc1ccc(Cc2ccccc2)nc1 + C → CC=O + c1ccc(Cc2ccccn2)cc1
Broken: C-C in O=Cc1ccc(Cc2ccccc2)nc1 416.3, C-H in C 438.0
Formed: C-C in CC=O 353.0, C-H in c1ccc(Cc2ccccn2)cc1 474.8
ΔH = 854.3 - 827.8 = 26.5 kJ/mol

N#CC(N)C(=O)OCCl + OO → N#CO + NC(O)C(=O)OCCl
Broken: C-C in N#CC(N)C(=O)OCCl 396.8, O-O in OO 209.5
Formed: C-O in N#CO 491.9, C-O in NC(O)C(=O)OCCl 334.1
ΔH = 606.3 - 826.0 = -219.7 kJ/mol

CNc1cc(N(Cc2nncc3nccnc23)[Si](C)(C)C)on1 + ClCl → CNc1cc(N(C(Cl)c2nncc3nccnc23)[Si](C)(C)C)on1 + Cl
Broken: C-H in CNc1cc(N(Cc2nncc3nccnc23)[Si](C)(C)C)on1 348.5, Cl-Cl in ClCl 242.0
Formed: C-Cl in CNc1cc(N(C(Cl)c2nncc3nccnc23)[Si](C)(C)C)on1 271.9, H-Cl in Cl 431.1
ΔH = 590.5 - 703.0 = -112.5 kJ/mol

CN(C)c1cc(C(C)(C)C)ccc1[N+](=O)[O-] + Br → CBr + CNc1cc(C(C)(C)C)ccc1[N+](=O)[O-]
Broken: C-N in CN(C)c1cc(C(C)(C)C)ccc1[N+](=O)[O-] 297.4, Br-H in Br 364.7
Formed: C-Br in CBr 293.5, N-H in CNc1cc(C(C)(C)C)ccc1[N+](=O)[O-] 408.2
ΔH = 662.1 - 701.7 = -39.6 kJ/mol